Calculated conformers of CC#C[C@H]1CC[C@H](c2ccc(C)cc2)CC1 (isolated molecules, atoms numbered as in the SMILES, hydrogens last, from a machine-learned potential, ±0.4 kJ/mol):

conformer	shape	relative energy (kJ/mol)
1	C6-C7-C8-C9 -62°; C3 on C4 equatorial; C8 on C7 equatorial	0.0
2	C6-C7-C8-C9 -72°	29.1